## Geometry and vibrations (calculated, gas phase, Å, at the energy minimum)

### NC(=O)[C@H]1CCCOCO1, C6H11NO3

Frequencies (harmonic, cm-1): 49, 110, 160, 226, 242, 282, 293, 318, 384, 440, 491, 491, 558, 626, 662, 725, 832, 858, 898, 940, 967, 988, 1058, 1090, 1102, 1112, 1137, 1171, 1181, 1231, 1270, 1298, 1308, 1332, 1363, 1387, 1402, 1406, 1414, 1445, 1479, 1489, 1507, 1532, 1603, 1766, 3024, 3032, 3036, 3039, 3050, 3080, 3087, 3106, 3113, 3609, 3753
Zero-point energy: 112.3 kcal/mol
Entropy at 298.15 K (vibrations below 60 cm^-1 counted as 60): 397.3 J/(mol K)
Rotational constants (GHz): 2.511, 0.974, 0.773

21
NC(=O)[C@H]1CCCOCO1 C6H11NO3
N -0.200 2.972 0.370
C 0.054 1.932 1.191
O 0.125 2.022 2.403
C 0.263 0.589 0.504
C -0.726 -0.438 1.041
C -0.429 -1.860 0.581
C -0.141 -1.995 -0.905
O 1.094 -1.352 -1.220
C 0.959 -0.047 -1.681
O 0.081 0.729 -0.903
H -0.360 3.875 0.775
H -0.280 2.820 -0.617
H 1.291 0.284 0.723
H -1.717 -0.130 0.698
H -0.722 -0.383 2.129
H 0.442 -2.245 1.115
H -1.272 -2.505 0.837
H -0.013 -3.043 -1.169
H -0.951 -1.580 -1.512
H 0.536 -0.012 -2.688
H 1.968 0.368 -1.671

### NCc1ncccc1O, C6H8N2O

Frequencies (harmonic, cm-1): 99, 153, 267, 285, 330, 411, 443, 467, 559, 576, 614, 738, 760, 815, 829, 879, 913, 937, 987, 1000, 1053, 1080, 1130, 1167, 1196, 1266, 1276, 1304, 1339, 1414, 1434, 1488, 1507, 1524, 1627, 1656, 1658, 3039, 3089, 3182, 3199, 3212, 3419, 3506, 3594
Zero-point energy: 87.8 kcal/mol
Entropy at 298.15 K (vibrations below 60 cm^-1 counted as 60): 357.4 J/(mol K)
Rotational constants (GHz): 3.058, 1.466, 1.030

17
NCc1ncccc1O C6H8N2O
N -0.823 1.724 1.596
C -0.604 0.270 1.665
C -0.180 -0.278 0.327
N -0.703 -1.452 -0.030
C -0.308 -2.000 -1.181
C 0.616 -1.399 -2.025
C 1.153 -0.172 -1.667
C 0.752 0.406 -0.470
O 1.283 1.593 -0.099
H -1.660 1.925 1.064
H -0.959 2.105 2.522
H -1.475 -0.295 1.994
H 0.197 0.101 2.388
H -0.752 -2.954 -1.432
H 0.903 -1.880 -2.949
H 1.870 0.345 -2.288
H 0.689 1.960 0.589

### N#C[C@H](C=O)CO, C4H5NO2

Frequencies (harmonic, cm-1): 91, 145, 151, 208, 270, 389, 487, 514, 527, 607, 833, 912, 1023, 1055, 1101, 1120, 1213, 1266, 1322, 1394, 1420, 1439, 1511, 1779, 2294, 2984, 3039, 3050, 3126, 3815
Zero-point energy: 55.9 kcal/mol
Entropy at 298.15 K (vibrations below 60 cm^-1 counted as 60): 352.1 J/(mol K)
Rotational constants (GHz): 4.193, 2.026, 1.460

12
N#C[C@H](C=O)CO C4H5NO2
N 0.979 -2.187 -1.708
C 0.423 -1.330 -1.168
C -0.237 -0.230 -0.465
C 0.407 1.088 -0.879
O 0.705 1.940 -0.082
C -0.208 -0.426 1.056
O -1.014 0.528 1.699
H -1.280 -0.192 -0.796
H 0.577 1.226 -1.958
H -0.611 -1.406 1.296
H 0.828 -0.384 1.400
H -0.568 1.374 1.607

### CS[C@H](N)C(=O)OCF, C4H8FNO2S

Frequencies (harmonic, cm-1): 39, 64, 86, 114, 167, 190, 216, 274, 314, 330, 368, 451, 591, 632, 718, 733, 794, 862, 886, 978, 992, 1068, 1091, 1134, 1185, 1196, 1237, 1292, 1320, 1362, 1416, 1466, 1477, 1487, 1521, 1644, 1811, 3050, 3104, 3108, 3142, 3152, 3185, 3514, 3610
Zero-point energy: 82.0 kcal/mol
Entropy at 298.15 K (vibrations below 60 cm^-1 counted as 60): 426.0 J/(mol K)
Rotational constants (GHz): 2.094, 0.919, 0.805

17
CS[C@H](N)C(=O)OCF C4H8FNO2S
C -0.073 -0.054 -2.307
S -1.193 -1.010 -1.270
C -1.282 0.068 0.216
N -1.805 1.392 0.037
C 0.115 0.169 0.771
O 0.882 1.054 0.506
O 0.412 -0.881 1.573
C 1.743 -0.940 2.008
F 2.517 -1.473 1.019
H -0.444 0.958 -2.451
H -0.055 -0.559 -3.270
H 0.931 -0.029 -1.893
H -1.901 -0.508 0.900
H -2.616 1.377 -0.565
H -1.100 1.994 -0.369
H 1.753 -1.612 2.858
H 2.118 0.053 2.236